**Conformers of C[C@H]1OC[C@@H](C[C@@H](N)O)[C@]2(NN)CC[C@H](P(C)C)[C@@H]12 (calculated, gas phase, atoms numbered as in the SMILES, hydrogens last, machine-learned potential, ±0.4 kJ/mol)**

conformer: shape, relative energy (kJ/mol)
- 1: C4-C5-C6-C7 -70°; C5-C6-C7-N8 178°; C6-C7-N8-H30 -175°; C6-C7-O9-H32 178°; C5-C10-N11-N12 -81°; hydrogen bond N11-H···O3 2.19 Å, 0.00
- 2: C4-C5-C6-C7 -82°; C5-C6-C7-N8 -67°; C6-C7-N8-H30 -75°; C6-C7-O9-H32 -167°; C5-C10-N11-N12 -80°; hydrogen bond N11-H···O3 2.14 Å, 3.35
- 3: C4-C5-C6-C7 73°; C5-C6-C7-N8 -49°; C6-C7-N8-H30 178°; C6-C7-O9-H32 -57°; C5-C10-N11-N12 -176°; hydrogen bond N11-H···O3 2.16 Å, 10.69
- 4: C4-C5-C6-C7 -74°; C5-C6-C7-N8 176°; C6-C7-N8-H30 -177°; C6-C7-O9-H32 176°; C5-C10-N11-N12 55°; hydrogen bond N12-H···O3 1.93 Å, 15.62
- 5: C4-C5-C6-C7 -70°; C5-C6-C7-N8 174°; C6-C7-N8-H30 174°; C6-C7-O9-H32 -60°; C5-C10-N11-N12 49°; hydrogen bond N12-H···O3 1.95 Å, 16.96